## Electron affinities of radicals, calculated (isolated molecules, 298.15 K, ±2 kJ/mol)

{"radical": "[CH2]C(=O)OC1CCN(C(C)C)C(=O)C1", "anion": "[CH2-]C(=O)OC1CCN(C(C)C)C(=O)C1", "electron_affinity_kj_per_mol": 203}
{"radical": "CC([O])=CC1CO1", "anion": "CC([O-])=CC1CO1", "electron_affinity_kj_per_mol": 198}
{"radical": "[CH2]S(=O)(=O)c1cc([N+](=O)[O-])ccn1", "anion": "[CH2-]S(=O)(=O)c1cc([N+](=O)[O-])ccn1", "electron_affinity_kj_per_mol": 272}
{"radical": "[NH]C(=O)C1C=CC(C(N)=O)C=C1", "anion": "[NH-]C(=O)C1C=CC(C(N)=O)C=C1", "electron_affinity_kj_per_mol": 354}
{"radical": "NC(=O)[C]1C=CC(C(N)=O)C=C1", "anion": "NC(=O)[C-]1C=CC(C(N)=O)C=C1", "electron_affinity_kj_per_mol": 190}
{"radical": "[O]C(O)Cc1ccc(C(F)(F)F)cc1", "anion": "[O-]C(O)Cc1ccc(C(F)(F)F)cc1", "electron_affinity_kj_per_mol": 282}